Computed effects of one substituent (gas phase, 298.15 K, machine-learned potential, ±0.5 kcal/mol):

**Bond dissociation enthalpy**

substituent: molecule | product | bond dissociation enthalpy (kcal/mol)
isopropyl: C#Cc1cccc(NCC(C)C)c1 | C#Cc1[c]c(NCC(C)C)ccc1 + [H] | 113.6
methyl: C#Cc1cccc(NCC)c1 | C#Cc1[c]c(NCC)ccc1 + [H] | 114.0
tert-butyl: C#Cc1cccc(NCC(C)(C)C)c1 | C#Cc1[c]c(NCC(C)(C)C)ccc1 + [H] | 113.4
nitro: C#Cc1cccc(NC[N+](=O)[O-])c1 | C#Cc1[c]c(NC[N+](=O)[O-])ccc1 + [H] | 113.8
mercapto: C#Cc1cccc(NCS)c1 | C#Cc1[c]c(NCS)ccc1 + [H] | 113.3
amino: C#Cc1cccc(NCN)c1 | C#Cc1[c]c(NCN)ccc1 + [H] | 113.3
ethynyl: C#CCNc1cccc(C#C)c1 | C#CCNc1[c]c(C#C)ccc1 + [H] | 113.8
formyl: C#Cc1cccc(NCC=O)c1 | C#Cc1[c]c(NCC=O)ccc1 + [H] | 114.0
cyclopropyl: C#Cc1cccc(NCC2CC2)c1 | C#Cc1[c]c(NCC2CC2)ccc1 + [H] | 113.9
H: C#Cc1cccc(NC)c1 | C#Cc1[c]c(NC)ccc1 + [H] | 114.0
ethyl: C#Cc1cccc(NCCC)c1 | C#Cc1[c]c(NCCC)ccc1 + [H] | 113.8
aminomethyl: C#Cc1cccc(NCCN)c1 | C#Cc1[c]c(NCCN)ccc1 + [H] | 113.9
phenyl: C#Cc1cccc(NCc2ccccc2)c1 | C#Cc1[c]c(NCc2ccccc2)ccc1 + [H] | 114.1
hydroxymethyl: C#Cc1cccc(NCCO)c1 | C#Cc1[c]c(NCCO)ccc1 + [H] | 113.7
vinyl: C#Cc1cccc(NCC=C)c1 | C#Cc1[c]c(NCC=C)ccc1 + [H] | 113.8
dimethylamino: C#Cc1cccc(NCN(C)C)c1 | C#Cc1[c]c(NCN(C)C)ccc1 + [H] | 114.0
benzyl: C#Cc1cccc(NCCc2ccccc2)c1 | C#Cc1[c]c(NCCc2ccccc2)ccc1 + [H] | 113.5
acetamido: C#Cc1cccc(NCNC(C)=O)c1 | C#Cc1[c]c(NCNC(C)=O)ccc1 + [H] | 114.8
methylthio: C#Cc1cccc(NCSC)c1 | C#Cc1[c]c(NCSC)ccc1 + [H] | 113.7
cyano: C#Cc1cccc(NCC#N)c1 | C#Cc1[c]c(NCC#N)ccc1 + [H] | 113.7
chloro: C#Cc1cccc(NCCl)c1 | C#Cc1[c]c(NCCl)ccc1 + [H] | 114.1
methylsulfonyl: C#Cc1cccc(NCS(C)(=O)=O)c1 | C#Cc1[c]c(NCS(C)(=O)=O)ccc1 + [H] | 113.2
bromo: C#Cc1cccc(NCBr)c1 | C#Cc1[c]c(NCBr)ccc1 + [H] | 114.2
methoxy: C#Cc1cccc(NCOC)c1 | C#Cc1[c]c(NCOC)ccc1 + [H] | 114.3
acetoxy: C#Cc1cccc(NCOC(C)=O)c1 | C#Cc1[c]c(NCOC(C)=O)ccc1 + [H] | 113.9
hydroxy: C#Cc1cccc(NCO)c1 | C#Cc1[c]c(NCO)ccc1 + [H] | 112.9
fluoro: C#Cc1cccc(NCF)c1 | C#Cc1[c]c(NCF)ccc1 + [H] | 114.2
trifluoromethyl: C#Cc1cccc(NCC(F)(F)F)c1 | C#Cc1[c]c(NCC(F)(F)F)ccc1 + [H] | 113.3
methoxycarbonyl: C#Cc1cccc(NCC(=O)OC)c1 | C#Cc1[c]c(NCC(=O)OC)ccc1 + [H] | 114.1
carbamoyl: C#Cc1cccc(NCC(N)=O)c1 | C#Cc1[c]c(NCC(N)=O)ccc1 + [H] | 114.5
acetyl: C#Cc1cccc(NCC(C)=O)c1 | C#Cc1[c]c(NCC(C)=O)ccc1 + [H] | 113.9
carboxy: C#Cc1cccc(NCC(=O)O)c1 | C#Cc1[c]c(NCC(=O)O)ccc1 + [H] | 114.1

mercapto: NCCNC(=O)NCS | [NH]C(=O)NCCN + [CH2]S | 84.2
carboxy: NCCNC(=O)NCC(=O)O | [NH]C(=O)NCCN + [CH2]C(=O)O | 88.2
hydroxymethyl: NCCNC(=O)NCCO | [NH]C(=O)NCCN + [CH2]CO | 95.5
methylthio: CSCNC(=O)NCCN | [CH2]SC + [NH]C(=O)NCCN | 84.3
ethyl: CCCNC(=O)NCCN | [CH2]CC + [NH]C(=O)NCCN | 90.2
bromo: NCCNC(=O)NCBr | [NH]C(=O)NCCN + [CH2]Br | 91.4
methyl: CCNC(=O)NCCN | [CH2]C + [NH]C(=O)NCCN | 89.7
ethynyl: C#CCNC(=O)NCCN | C#C[CH2] + [NH]C(=O)NCCN | 77.4
H: CNC(=O)NCCN | [CH3] + [NH]C(=O)NCCN | 89.1
vinyl: C=CCNC(=O)NCCN | [CH2]C=C + [NH]C(=O)NCCN | 75.8
acetoxy: CC(=O)OCNC(=O)NCCN | [CH2]OC(C)=O + [NH]C(=O)NCCN | 94.0
phenyl: NCCNC(=O)NCc1ccccc1 | [NH]C(=O)NCCN + [CH2]c1ccccc1 | 78.5
tert-butyl: CC(C)(C)CNC(=O)NCCN | [CH2]C(C)(C)C + [NH]C(=O)NCCN | 91.7
dimethylamino: CN(C)CNC(=O)NCCN | [CH2]N(C)C + [NH]C(=O)NCCN | 86.1
carbamoyl: NCCNC(=O)NCC(N)=O | [NH]C(=O)NCCN + [CH2]C(N)=O | 90.2
cyclopropyl: NCCNC(=O)NCC1CC1 | [NH]C(=O)NCCN + [CH2]C1CC1 | 87.3
methoxy: COCNC(=O)NCCN | [CH2]OC + [NH]C(=O)NCCN | 91.6
isopropyl: CC(C)CNC(=O)NCCN | [CH2]C(C)C + [NH]C(=O)NCCN | 91.0
amino: NCCNC(=O)NCN | [NH]C(=O)NCCN + [CH2]N | 86.0
cyano: N#CCNC(=O)NCCN | [CH2]C#N + [NH]C(=O)NCCN | 81.7
trifluoromethyl: NCCNC(=O)NCC(F)(F)F | [NH]C(=O)NCCN + [CH2]C(F)(F)F | 92.7
benzyl: NCCNC(=O)NCCc1ccccc1 | [NH]C(=O)NCCN + [CH2]Cc1ccccc1 | 91.6
chloro: NCCNC(=O)NCCl | [NH]C(=O)NCCN + [CH2]Cl | 90.6
hydroxy: NCCNC(=O)NCO | [NH]C(=O)NCCN + [CH2]O | 94.2
aminomethyl: NCCNC(=O)NCCN | [CH2]CN + [NH]C(=O)NCCN | 92.4
nitro: NCCNC(=O)NC[N+](=O)[O-] | [NH]C(=O)NCCN + [CH2][N+](=O)[O-] | 95.2
formyl: NCCNC(=O)NCC=O | [NH]C(=O)NCCN + [CH2]C=O | 85.2
methoxycarbonyl: COC(=O)CNC(=O)NCCN | [CH2]C(=O)OC + [NH]C(=O)NCCN | 86.9
acetamido: CC(=O)NCNC(=O)NCCN | [CH2]NC(C)=O + [NH]C(=O)NCCN | 89.6
fluoro: NCCNC(=O)NCF | [NH]C(=O)NCCN + [CH2]F | 96.8
acetyl: CC(=O)CNC(=O)NCCN | [CH2]C(C)=O + [NH]C(=O)NCCN | 86.3
methylsulfonyl: CS(=O)(=O)CNC(=O)NCCN | [CH2]S(C)(=O)=O + [NH]C(=O)NCCN | 97.4

**Hydrogenation of the C=O bond with [H][H]**

substituent: molecule | product | reaction enthalpy (kcal/mol)
carboxy: NCC(=O)C(=O)O | NCC(O)C(=O)O | -22.7
phenyl: NCC(=O)c1ccccc1 | NCC(O)c1ccccc1 | -14.5
allyl: C=CCC(=O)CN | C=CCC(O)CN | -16.3
cyclopropyl: NCC(=O)C1CC1 | NCC(O)C1CC1 | -12.7
methyl: CC(=O)CN | CC(O)CN | -15.7
chloromethyl: NCC(=O)CCl | NCC(O)CCl | -19.7
H: NCC=O | NCCO | -18.5